## Conformers (computed, gas phase, atoms numbered as in the SMILES, hydrogens last, machine-learned potential, ±0.1 kcal/mol)

### C=CC[C@H](C=C)C[C@@H](C=C)c1ccco1

conformer	shape	energy above the lowest (kcal/mol)
1	C1-C2-C3-C4 -121°; C2-C3-C4-C5 -174°; C3-C4-C5-C6 116°; C3-C4-C7-C8 -175°; C4-C7-C8-C9 63°	0.00
2	C1-C2-C3-C4 122°; C2-C3-C4-C5 -62°; C3-C4-C5-C6 120°; C3-C4-C7-C8 -173°; C4-C7-C8-C9 65°	0.40
3	C1-C2-C3-C4 -118°; C2-C3-C4-C5 -165°; C3-C4-C5-C6 -116°; C3-C4-C7-C8 -163°; C4-C7-C8-C9 74°	0.75
4	C1-C2-C3-C4 -112°; C2-C3-C4-C5 65°; C3-C4-C5-C6 119°; C3-C4-C7-C8 -168°; C4-C7-C8-C9 66°	0.79
5	C1-C2-C3-C4 -117°; C2-C3-C4-C5 -170°; C3-C4-C5-C6 122°; C3-C4-C7-C8 -169°; C4-C7-C8-C9 71°	1.18

### C=CC[C@H](C=C)C[C@@H](C=C)c1ccncc1

conformer	shape	energy above the lowest (kcal/mol)
1	C1-C2-C3-C4 124°; C2-C3-C4-C5 -62°; C3-C4-C5-C6 122°; C3-C4-C7-C8 -172°; C4-C7-C8-C9 66°	0.00
2	C1-C2-C3-C4 126°; C2-C3-C4-C5 71°; C3-C4-C5-C6 -123°; C3-C4-C7-C8 -56°; C4-C7-C8-C9 -177°	0.02
3	C1-C2-C3-C4 115°; C2-C3-C4-C5 61°; C3-C4-C5-C6 112°; C3-C4-C7-C8 -173°; C4-C7-C8-C9 65°	0.30
4	C1-C2-C3-C4 106°; C2-C3-C4-C5 -175°; C3-C4-C5-C6 121°; C3-C4-C7-C8 -169°; C4-C7-C8-C9 72°	0.55
5	C1-C2-C3-C4 -111°; C2-C3-C4-C5 69°; C3-C4-C5-C6 120°; C3-C4-C7-C8 -57°; C4-C7-C8-C9 179°	0.64

### C=CCC[C@H](Br)C=C

conformer	shape	energy above the lowest (kcal/mol)
1	C1-C2-C3-C4 115°; C2-C3-C4-C5 -61°; C3-C4-C5-Br6 -64°; C4-C5-C7-C8 -125°	0.00
2	C1-C2-C3-C4 -120°; C2-C3-C4-C5 64°; C3-C4-C5-Br6 -175°; C4-C5-C7-C8 -123°	0.14
3	C1-C2-C3-C4 115°; C2-C3-C4-C5 -61°; C3-C4-C5-Br6 -64°; C4-C5-C7-C8 1°	0.64
4	C1-C2-C3-C4 116°; C2-C3-C4-C5 -179°; C3-C4-C5-Br6 -65°; C4-C5-C7-C8 -123°	0.73
5	C1-C2-C3-C4 -118°; C2-C3-C4-C5 -180°; C3-C4-C5-Br6 -175°; C4-C5-C7-C8 -125°	0.80

### C=CCC[C@H](C#N)C=C

conformer	shape	energy above the lowest (kcal/mol)
1	C1-C2-C3-C4 114°; C2-C3-C4-C5 -62°; C3-C4-C5-C6 -58°; C4-C5-C8-C9 -114°	0.00
2	C1-C2-C3-C4 115°; C2-C3-C4-C5 178°; C3-C4-C5-C6 -62°; C4-C5-C8-C9 120°	0.15
3	C1-C2-C3-C4 -119°; C2-C3-C4-C5 -179°; C3-C4-C5-C6 -62°; C4-C5-C8-C9 119°	0.22
4	C1-C2-C3-C4 -120°; C2-C3-C4-C5 65°; C3-C4-C5-C6 -173°; C4-C5-C8-C9 -118°	0.27
5	C1-C2-C3-C4 -2°; C2-C3-C4-C5 -180°; C3-C4-C5-C6 -62°; C4-C5-C8-C9 119°	0.44